**Computed geometry of C[C@@H](C[N+](=O)[O-])OC(=O)CF, C5H8FNO4 (gas phase, Å, at the energy minimum)**

19
C[C@@H](C[N+](=O)[O-])OC(=O)CF C5H8FNO4
H 1.3092 1.9623 -1.8546
H 0.6345 1.6645 0.5405
C -1.0335 1.0862 -0.6132
C 0.4278 0.9050 -0.2136
O -1.9088 -1.0282 -0.9665
C 0.2157 -2.0212 1.9848
F -0.1943 -2.2096 3.2731
H -0.4071 -2.6103 1.3115
O -1.3000 0.1177 -2.7078
H 2.4171 0.8871 -0.9903
C 1.4019 0.9956 -1.3635
H -1.6781 1.0547 0.2577
H 1.2535 -2.3344 1.8816
O -0.4284 0.2930 2.2590
H 1.2113 0.2169 -2.0983
O 0.6140 -0.3911 0.3768
N -1.4606 -0.0273 -1.5050
C 0.0817 -0.5680 1.6017
H -1.1559 2.0072 -1.1738

Rotational constants (GHz): 1.897, 0.676, 0.589